Conformers of COC(=O)N1C[C@@H](N)CN[C@H]1O[C@@H](C)c1cc(P(C)C)c[nH]1 (computed, isolated molecules, atoms numbered as in the SMILES, hydrogens last, from a machine-learned potential, ±0.004 eV)

conformer  shape                                                                                                                            relative energy (eV)
1          C1-O2-C3-O4 1°; O2-C3-N5-C6 8°; C6-C7-N8-H29 -63°; N10-C11-O12-C13 -167°; C11-O12-C13-C14 155°; hydrogen bond N22-H···O4 2.27 Å  0.000
2          C1-O2-C3-O4 0°; O2-C3-N5-C6 6°; C6-C7-N8-H29 -173°; N10-C11-O12-C13 -176°; C11-O12-C13-C14 73°                                   0.144
3          C1-O2-C3-O4 1°; O2-C3-N5-C6 -178°; C6-C7-N8-H29 54°; N10-C11-O12-C13 -179°; C11-O12-C13-C14 76°                                  0.201
4          C1-O2-C3-O4 1°; O2-C3-N5-C6 175°; C6-C7-N8-H29 -63°; N10-C11-O12-C13 -152°; C11-O12-C13-C14 -65°                                 0.224